**Proton affinities (computed, gas phase, 298.15 K, from a machine-learned potential, ±0.4 kcal/mol)**

Cc1ncc(CN)cn1

{"ion_formed": "Cc1ncc(CN)c[nH+]1", "atom": "N", "proton_affinity_kcal_per_mol": 224.3}
{"ion_formed": "Cc1ncc(C[NH3+])cn1", "atom": "N", "proton_affinity_kcal_per_mol": 213.0}

SCCCC1CC1

{"ion_formed": "[SH2+]CCCC1CC1", "atom": "S", "proton_affinity_kcal_per_mol": 195.8}

CC(O)CC(=O)O

{"ion_formed": "CC(O)CC(O)=[OH+]", "atom": "O", "proton_affinity_kcal_per_mol": 203.2}

O=CCC(O)CCl

{"ion_formed": "OC(CCl)CC=[OH+]", "atom": "O", "proton_affinity_kcal_per_mol": 197.1}
{"ion_formed": "O=CCC([OH2+])CCl", "atom": "O", "proton_affinity_kcal_per_mol": 196.3}

C=CCC(C)NC(C)=O

{"ion_formed": "C=CCC(C)NC(C)=[OH+]", "atom": "O", "proton_affinity_kcal_per_mol": 218.7}

Clc1ncc[nH]1

{"ion_formed": "Clc1[nH]cc[nH+]1", "atom": "N", "proton_affinity_kcal_per_mol": 219.9}